**Calculated deprotonation enthalpy by substituent (gas phase, 298.15 K, machine-learned potential, ±2 kJ/mol)**

substituent: molecule | product | deprotonation enthalpy (kJ/mol)
cyclobutyl: N#CCN(C(=O)O)C1CCC1 | N#CCN(C(=O)[O-])C1CCC1 | 1395.2
propynyl: CC#CN(CC#N)C(=O)O | CC#CN(CC#N)C(=O)[O-] | 1367.5
H: N#CCNC(=O)O | N#CCNC(=O)[O-] | 1398.2
trimethylsilyl: C[Si](C)(C)N(CC#N)C(=O)O | C[Si](C)(C)N(CC#N)C(=O)[O-] | 1376.3
acetoxy: CC(=O)ON(CC#N)C(=O)O | CC(=O)ON(CC#N)C(=O)[O-] | 1333.9
tert-butyl: CC(C)(C)N(CC#N)C(=O)O | CC(C)(C)N(CC#N)C(=O)[O-] | 1396.4
cyanomethyl: N#CCN(CC#N)C(=O)O | N#CCN(CC#N)C(=O)[O-] | 1344.5